Bond lengths and angles of CNc1ccc2ccc3c(c2n1)CNCC3, calculated (gas phase, atoms numbered as in the SMILES, hydrogens last)

bond	length (Å)
C1-N2	1.446
N2-C3	1.370
C3:C4	1.429
C4:C5	1.359
C5:C6	1.420
C6:C7	1.411
C7:C8	1.370
C8:C9	1.414
C9:C10	1.380
C10:C11	1.421
C11:N12	1.367
C10-C13	1.504
C13-N14	1.457
N14-C15	1.455
C15-C16	1.517
N12:C3	1.313
C11:C6	1.412
C16-C9	1.507
C1-H17	1.087
C1-H18	1.087
C1-H19	1.092
N2-H20	1.003
C4-H21	1.082
C5-H22	1.082
C7-H23	1.083
C8-H24	1.083
C13-H25	1.088
C13-H26	1.101
N14-H27	1.010
C15-H28	1.101
C15-H29	1.089
C16-H30	1.092
C16-H31	1.092

angle	value (degrees)
C1-N2-C3	120.3
N2-C3-C4	118.6
N2-C3-N12	117.9
C4-C3-N12	123.5
C3-C4-C5	118.5
C4-C5-C6	119.9
C5-C6-C7	122.9
C5-C6-C11	117.4
C7-C6-C11	119.7
C6-C7-C8	120.0
C7-C8-C9	121.0
C8-C9-C10	120.1
C8-C9-C16	119.3
C10-C9-C16	120.6